Conformers of C=C(C)[C@@H]1C(=O)NC(=O)[C@H]1C1CC1 (calculated, isolated molecules, atoms numbered as in the SMILES, hydrogens last, ±0.4 kJ/mol):

{"conformer": "1", "shape": "C1-C2-C4-C5 -133°; C8-C10-C11-C12 -84°", "energy_above_the_lowest_kj_per_mol": 0.00}
{"conformer": "2", "shape": "C1-C2-C4-C5 -131°; C8-C10-C11-C12 -39°", "energy_above_the_lowest_kj_per_mol": 0.74}
{"conformer": "3", "shape": "C1-C2-C4-C5 96°; C8-C10-C11-C12 -83°", "energy_above_the_lowest_kj_per_mol": 1.33}
{"conformer": "4", "shape": "C1-C2-C4-C5 96°; C8-C10-C11-C12 33°", "energy_above_the_lowest_kj_per_mol": 2.00}
{"conformer": "5", "shape": "C1-C2-C4-C5 95°; C8-C10-C11-C12 159°", "energy_above_the_lowest_kj_per_mol": 2.82}